Calculated conformers (gas phase, atoms numbered as in the SMILES, hydrogens last, ±0.4 kJ/mol)

C#Cc1c(N(C)[C@H](SC)C(=O)OC)cnnc1S(C)(=O)=O

conformer	shape	energy above the lowest (kJ/mol)
1	C3-C4-N5-C6 162°; C4-N5-C7-S8 -112°; N5-C7-S8-C9 64°; N5-C7-C10-O11 17°; C7-C10-O12-C13 -179°	0.0
2	C3-C4-N5-C6 -32°; C4-N5-C7-S8 -128°; N5-C7-S8-C9 64°; N5-C7-C10-O11 88°; C7-C10-O12-C13 176°	7.8
3	C3-C4-N5-C6 -34°; C4-N5-C7-S8 -133°; N5-C7-S8-C9 65°; N5-C7-C10-O11 -93°; C7-C10-O12-C13 -179°	9.2
4	C3-C4-N5-C6 -66°; C4-N5-C7-S8 -54°; N5-C7-S8-C9 -51°; N5-C7-C10-O11 39°; C7-C10-O12-C13 -173°	12.6
5	C3-C4-N5-C6 28°; C4-N5-C7-S8 -124°; N5-C7-S8-C9 69°; N5-C7-C10-O11 -96°; C7-C10-O12-C13 -179°	18.3

CC(=O)Nc1c[nH]c(S(=O)(=O)Nc2nnc[nH]2)c1N(C)C

conformer	shape	energy above the lowest (kJ/mol)
1	C1-C2-N4-C5 -177°; C2-N4-C5-C6 -4°; N7-C8-S9-O10 118°; C8-S9-N12-C13 60°; S9-N12-C13-N14 -128°	0.0
2	C1-C2-N4-C5 -176°; C2-N4-C5-C6 2°; N7-C8-S9-O10 126°; C8-S9-N12-C13 54°; S9-N12-C13-N14 -134°; hydrogen bond N17-H···O11 2.30 Å	1.5
3	C1-C2-N4-C5 172°; C2-N4-C5-C6 -114°; N7-C8-S9-O10 152°; C8-S9-N12-C13 -86°; S9-N12-C13-N14 -151°	8.4
4	C1-C2-N4-C5 -180°; C2-N4-C5-C6 6°; N7-C8-S9-O10 -7°; C8-S9-N12-C13 -159°; S9-N12-C13-N14 -149°; hydrogen bond N17-H···O11 2.10 Å	11.5
5	C1-C2-N4-C5 178°; C2-N4-C5-C6 -1°; N7-C8-S9-O10 159°; C8-S9-N12-C13 -157°; S9-N12-C13-N14 -146°; hydrogen bond N17-H···O11 2.10 Å	18.6

C=CC1CCN(C(C)C)CC1

conformer	shape	energy above the lowest (kJ/mol)
1	C1-C2-C3-C4 -122°; C5-N6-C7-C8 162°; C2 on C3 equatorial; C7 on N6 equatorial	0.0
2	C1-C2-C3-C4 119°; C5-N6-C7-C8 58°; C2 on C3 equatorial; C7 on N6 equatorial	0.7
3	C1-C2-C3-C4 119°; C5-N6-C7-C8 -178°; C2 on C3 equatorial; C7 on N6 axial	10.7
4	C1-C2-C3-C4 -122°; C5-N6-C7-C8 -179°; C2 on C3 equatorial; C7 on N6 axial	12.0
5	C1-C2-C3-C4 119°; C5-N6-C7-C8 51°; C2 on C3 equatorial; C7 on N6 axial	18.2

O=C(C[C@H]1CC[C@H]2NCC[C@H]2C1)c1cc2ncnnc2cn1

conformer	shape	energy above the lowest (kJ/mol)
1	O1-C2-C3-C4 9°; C2-C3-C4-C5 71°; O1-C2-C13-C14 -1°; C3 on C4 equatorial; N8 on C7 axial; C10 on C11 equatorial	0.0
2	O1-C2-C3-C4 -10°; C2-C3-C4-C5 166°; O1-C2-C13-C14 1°	12.2
3	O1-C2-C3-C4 6°; C2-C3-C4-C5 69°; O1-C2-C13-C14 -1°	13.5
4	O1-C2-C3-C4 9°; C2-C3-C4-C5 65°; O1-C2-C13-C14 -2°	13.9
5	O1-C2-C3-C4 -105°; C2-C3-C4-C5 55°; O1-C2-C13-C14 7°	14.0

O=C(C[C@H]1CC[C@H]2NCC[C@@H]2C1)c1cc2ncnnc2cn1

conformer	shape	energy above the lowest (kJ/mol)
1	O1-C2-C3-C4 5°; C2-C3-C4-C5 74°; O1-C2-C13-C14 2°; C3 on C4 axial; N8 on C7 equatorial; C10 on C11 equatorial	0.0
2	O1-C2-C3-C4 102°; C2-C3-C4-C5 178°; O1-C2-C13-C14 -4°; C3 on C4 axial; N8 on C7 equatorial; C10 on C11 equatorial	0.6
3	O1-C2-C3-C4 -100°; C2-C3-C4-C5 69°; O1-C2-C13-C14 4°; C3 on C4 axial; N8 on C7 equatorial; C10 on C11 equatorial	0.6
4	O1-C2-C3-C4 102°; C2-C3-C4-C5 176°; O1-C2-C13-C14 -4°; C3 on C4 axial; N8 on C7 equatorial; C10 on C11 equatorial	0.6
5	O1-C2-C3-C4 8°; C2-C3-C4-C5 72°; O1-C2-C13-C14 -4°; C3 on C4 axial; N8 on C7 equatorial; C10 on C11 equatorial	0.9

O=C(C[C@H]1CC[C@@H]2NCC[C@H]2C1)c1cc2ncnnc2cn1

conformer	shape	energy above the lowest (kJ/mol)
1	O1-C2-C3-C4 106°; C2-C3-C4-C5 177°; O1-C2-C13-C14 -9°; C3 on C4 equatorial; N8 on C7 equatorial; C10 on C11 equatorial	0.0
2	O1-C2-C3-C4 -9°; C2-C3-C4-C5 165°; O1-C2-C13-C14 1°; C3 on C4 equatorial; N8 on C7 equatorial; C10 on C11 equatorial	0.1
3	O1-C2-C3-C4 9°; C2-C3-C4-C5 71°; O1-C2-C13-C14 -1°; C3 on C4 equatorial; N8 on C7 equatorial; C10 on C11 equatorial	0.2
4	O1-C2-C3-C4 -9°; C2-C3-C4-C5 165°; O1-C2-C13-C14 0°; C3 on C4 equatorial; N8 on C7 equatorial; C10 on C11 equatorial	0.3
5	O1-C2-C3-C4 102°; C2-C3-C4-C5 171°; O1-C2-C13-C14 -2°; C3 on C4 equatorial; N8 on C7 equatorial; C10 on C11 equatorial	0.9